Computed isomers of C9H7F3O3 (gas phase, 298.15 K, machine-learned potential, ±1 kJ/mol)

| isomer | relative enthalpy (kJ/mol) |
| --- | --- |
| O=C1OC[C@H](C(F)(F)F)[C@H]1c1ccco1 | 0.0 |
| O=C1OC[C@H](C(F)(F)F)[C@@H]1c1ccco1 | 6.1 |